**Computed isomers (isolated molecules, 298.15 K)**

**C10H11BrN2O3 (±3 kJ/mol)**

isomer	enthalpy above the lowest of these (kJ/mol)
NC[C@@H](Br)[C@@H](C(=O)O)c1ccnc(C=O)c1	0.0
NC(=O)CC[C@@H](Br)c1ccc([N+](=O)[O-])cc1	200.5
NC(=O)[C@@H](Br)CCc1ccc([N+](=O)[O-])cc1	206.0
CC(=O)N[C@@H](Br)Cc1ccc([N+](=O)[O-])cc1	215.1
CO/C(CBr)=N/Cc1ccc([N+](=O)[O-])cc1	342.7

**C15H12F2 (±1.1 kJ/mol)**

isomer	enthalpy above the lowest of these (kJ/mol)
FC(F)c1cccc(/C=C/c2ccccc2)c1	0.0
FC(F)c1cccc(/C=C\c2ccccc2)c1	11.9

**C12H15FN4O2Si (±1.3 kJ/mol)**

isomer	enthalpy above the lowest of these (kJ/mol)
C[Si](C)(C)c1cc2c([nH]1)[C@@H](F)[C@H](Oc1nccnn1)O2	0.0
C[Si](C)(C)c1cc2c([nH]1)[C@@H](F)[C@@H](Oc1nccnn1)O2	7.7

**C7H9NO2 (±0.8 kJ/mol)**

isomer	enthalpy above the lowest of these (kJ/mol)
C=C(/C=C/C=O)NC(C)=O	0.0
C=C(/C=C\C=O)NC(C)=O	4.4

**C17H25ClN4O (±1.4 kJ/mol)**

isomer	enthalpy above the lowest of these (kJ/mol)
CNc1ccc([C@@](N)(Cl)CCO)c(/N=C/[C@H]2C[C@@H]3CCN[C@@H]32)c1	0.0
CNc1ccc([C@@](N)(Cl)CCO)c(/N=C/[C@@H]2C[C@H]3CCN[C@H]32)c1	1.8
CNc1ccc([C@@](N)(Cl)CCO)c(/N=C/[C@@H]2C[C@H]3CCN[C@@H]32)c1	99.4

**C10H17N5O (±3 kJ/mol)**

isomer	enthalpy above the lowest of these (kJ/mol)
NC(=O)c1nc(CCC2CNCNC2)c[nH]1	0.0
CC(=O)N[C@@]12CC[C@@H](C#N)[C@@H]1N[C@H](CN)N2	29.6
O=C(CCNc1ncn[nH]1)N1CCCCC1	33.7
N[C@@]1(N[C@H](CO)c2cncnc2)CCCN1	112.2
NC[C@@H]1CC[C@H]2CCc3nn[nH]c3O[C@@H]2N1	169.9
COC1(NCc2cncnn2)CCNCC1	249.7
CN(c1nnon1)[C@@H]1CCC[C@H]2NCC[C@@H]12	324.3
CN(C)/C(=N/Cc1nnno1)C1CCCC1	331.7

**C12H15F2N5O3 (±4 kJ/mol)**

isomer	enthalpy above the lowest of these (kJ/mol)
N[C@@H](Oc1ncc(C(F)F)cc1O)N(CO)Cc1c[nH]cn1	0.0
NCc1cc(O[C@@H](C/C=N/O)Cc2cn[nH]n2)c(C(F)F)o1	340.3

**C17H15N3O2 (±1.3 kJ/mol)**

isomer	enthalpy above the lowest of these (kJ/mol)
COC(=O)c1cc(/N=C/c2ccccc2)cc(CN)c1C#N	0.0
COC(=O)c1cc(/N=C\c2ccccc2)cc(CN)c1C#N	19.9